# Geometry, calculated (isolated molecules, Å, at the energy minimum)

11
C3H6FP
H 1.7859 0.2140 1.9430
C 1.9073 -0.2359 0.9664
H -1.4360 -1.3465 0.4497
H 0.9948 -0.9564 -0.7815
H -2.5294 0.9132 -0.6420
C 0.8529 -0.5064 0.1937
H 2.9154 -0.4592 0.6440
P -0.8258 -0.1098 0.7543
F -1.2510 0.0309 -1.9242
H -0.9562 1.7091 -0.8536
C -1.4577 0.7471 -0.7497
SMILES: C=C[P@@H]CF

15
C4H6F3OP
C 1.1242 0.0036 -0.3579
F 1.4355 0.9393 2.2324
H -1.8274 -0.3914 0.1248
H 1.1576 1.0791 -0.1834
C -2.5009 0.9132 -1.3779
H 2.1114 -0.3379 -0.6695
H -3.4225 1.1712 -0.8737
C 1.4868 -0.3630 1.9279
F 1.0314 -1.0478 2.9611
H -2.3144 1.3734 -2.3394
O 0.7433 -0.6707 0.8576
P -0.0840 -0.3333 -1.7065
C -1.6269 0.0600 -0.8390
F 2.7799 -0.6635 1.7596
H -0.0943 -1.7323 -1.5161
SMILES: C=C[P@@H]COC(F)(F)F